Calculated geometry (isolated molecules, Å, at the energy minimum)

**CS[C@]1(N(C)c2cccc([C@H](C)Cl)c2)CCC[C@@H]1F, C15H21ClFNS**

Rotational constants (GHz): 0.549, 0.189, 0.179

40
CS[C@]1(N(C)c2cccc([C@H](C)Cl)c2)CCC[C@@H]1F C15H21ClFNS
C -1.3291 0.4566 1.8280
H 0.7181 1.7425 0.8119
C 2.6357 0.8678 0.4355
H 0.7507 -2.5083 0.3452
C -1.6822 -0.5031 -0.3890
H -2.6964 -3.5101 0.1586
H 4.4009 -0.2753 0.0173
H -2.3478 0.1818 2.0890
Cl 2.6707 3.3657 -0.6404
C 1.2852 -1.5697 0.3659
S -3.3352 -1.1780 0.0250
H -1.0003 1.4121 -1.0609
H -2.0591 -2.5394 1.5100
H -0.0418 -0.9160 -1.7172
C 0.5683 -0.3902 0.5964
C 1.2554 0.8197 0.6397
H -2.6725 1.4534 -0.5031
H 3.9121 3.7144 1.9291
H -3.7805 -2.9810 1.4698
C 2.6534 -1.5242 0.1530
H 3.1976 -2.4397 -0.0319
C 3.3565 2.7796 1.9113
H -1.9662 1.2534 -3.1974
H -2.7677 -1.5867 -2.8089
H -1.3650 -0.9941 -3.7006
C 3.3744 2.1734 0.5214
N -0.8411 -0.4684 0.8114
H 3.8091 2.0799 2.6138
H -1.3335 1.5053 1.5104
C -1.9448 0.8619 -1.0550
H -0.6975 0.3649 2.7088
H 4.3976 2.0319 0.1823
H -3.4775 0.6123 -2.5824
C -2.9167 -2.7169 0.8645
F -1.0064 -2.6296 -1.3806
C -1.9258 -0.8990 -2.7738
H 2.3335 2.9746 2.2279
C -2.3958 0.5436 -2.4941
C -1.0683 -1.2582 -1.5748
C 3.3321 -0.3069 0.1841

**CS[C@]1(N(CC=O)[C@H](N)c2c[nH]nc2C(=O)CS)C[C@H]1NO, C12H19N5O3S2**

Rotational constants (GHz): 0.296, 0.209, 0.185

41
CS[C@]1(N(CC=O)[C@H](N)c2c[nH]nc2C(=O)CS)C[C@H]1NO C12H19N5O3S2
H -2.7250 1.5707 -1.9518
H 2.2072 -2.5225 -1.4225
N -3.0797 0.3876 0.3017
C 0.1971 2.2275 2.7230
H -3.6832 0.6840 2.2085
C -1.8548 -0.3602 -1.6377
H -0.5123 -3.4502 0.6441
C -1.1711 -0.7252 0.8716
H 3.3378 -0.9303 0.4560
C 2.6538 -2.7055 -0.4313
C 0.9400 1.6552 -0.1912
C 1.4164 0.5752 0.7537
H -3.6715 0.2191 -2.5595
H 0.6830 0.2956 -1.6002
H 0.5218 2.5630 0.2159
O 0.7944 2.0700 -2.4483
H -0.3925 -2.6122 -0.7695
O -1.1865 -1.2439 -2.1397
C 2.4736 -1.5865 0.5701
N -2.9624 0.2965 1.6278
H 2.8921 0.9229 -0.8778
H -0.0019 2.3100 3.7899
C -2.0037 -0.2414 -0.1737
C 0.1047 -1.5216 0.8668
C 2.4112 1.3946 -0.0319
C -1.8425 -0.3562 2.0147
H -1.5883 -0.4943 3.0511
C -2.6603 0.6184 -2.4684
H 2.5107 -2.0135 1.5792
H -0.7302 2.0128 2.1971
O 3.3180 -3.6843 -0.2001
H 0.3041 -1.7745 1.9164
H 0.6167 3.1682 2.3751
S -1.9469 0.9130 -4.1008
H 3.0105 2.0976 0.5261
N 0.2996 1.2169 -1.3945
H 0.0675 2.0325 -3.0849
H -1.4231 -0.3138 -4.2231
N 1.2694 -0.7925 0.3335
N 0.0369 -2.7718 0.1355
S 1.3697 0.8692 2.5490

**CS[C@]1(N(CC=O)[C@@H](N)c2c[nH]nc2C(=O)CS)C[C@H]1NO, C12H19N5O3S2**

Rotational constants (GHz): 0.385, 0.163, 0.142

41
CS[C@]1(N(CC=O)[C@@H](N)c2c[nH]nc2C(=O)CS)C[C@H]1NO C12H19N5O3S2
H 1.4929 -3.6103 3.6353
H 0.0225 2.8760 0.2182
H 2.8436 -0.2645 -0.7362
H -1.0037 -3.2036 3.5069
H 1.3094 0.7753 -2.9483
C -2.5582 -1.3069 -1.8982
N 0.5987 -1.2280 3.0746
N 0.3651 0.8697 -1.0163
N 2.1176 -0.8960 -1.0434
N -0.7945 3.3442 -0.1681
C -0.3681 -2.7905 1.4842
C 1.3807 0.4068 1.7466
C 1.0705 1.4649 -2.1273
C -0.6354 -3.7336 2.6331
H -2.4648 2.7070 -1.2903
C 2.3365 2.1730 -1.7301
O -0.2409 4.0912 -1.2795
H -1.2925 1.0386 1.0402
C -1.6343 2.3237 -0.7175
O 2.7863 2.2243 -0.6099
O -0.7277 -3.0519 0.3525
N 1.2238 -0.0528 3.0111
H 1.5108 0.3923 3.8634
H -1.3597 -4.4727 2.3020
H 2.1611 -1.0191 -2.0433
C 0.3499 -1.5390 1.7957
H 1.8716 1.3376 1.5193
H 0.4364 2.2366 -2.5697
C 0.8143 -0.4897 -0.5857
C -1.0551 0.9822 -1.1562
S 0.8685 -4.6514 3.0744
C 0.8199 -0.5363 0.9157
H -3.3013 -1.0870 -1.1349
H 0.1088 -1.2278 -0.9620
C -1.8549 1.1085 0.1202
H -3.0544 -1.7936 -2.7354
S -1.8630 0.2197 -2.5722
H 2.8548 2.6772 -2.5653
H -1.8013 -1.9704 -1.4928
H -0.4878 4.9920 -1.0612
H -2.8461 0.6844 0.1502

**CS[C@]1(N(CC=O)[C@@H](N)c2c[nH]nc2C(=O)CS)C[C@@H]1NO, C12H19N5O3S2**

Rotational constants (GHz): 0.291, 0.229, 0.201

41
CS[C@]1(N(CC=O)[C@@H](N)c2c[nH]nc2C(=O)CS)C[C@@H]1NO C12H19N5O3S2
H 1.1304 0.1779 -1.6034
N -1.9058 -0.6268 -3.1045
H -1.1066 2.9179 0.4953
H -3.5683 -0.7528 1.5928
N -0.0779 1.4303 -0.5408
C 1.8685 -1.1282 0.7952
H 0.6275 2.8331 0.7973
H -3.1106 0.9307 1.3041
C -3.2892 -0.0302 0.8284
N 3.0422 -0.1097 2.2218
H -3.2882 1.1278 -1.6174
H -0.5573 0.9704 -3.0554
H -2.5778 -1.0574 -2.4728
C 1.2570 0.9062 -0.8020
C -0.2723 2.2305 0.6476
O -0.8798 -1.5954 -3.3105
C 1.9248 0.2225 0.3643
C 2.7071 0.8393 1.3160
O 0.7099 -2.1854 -0.9480
H 3.0201 1.7324 -1.4291
C 1.2833 -3.6085 0.8731
N 2.0948 2.0493 -1.1668
H -4.0976 0.0458 0.1059
C -1.3507 0.5226 -2.4736
H 3.6130 -0.0014 3.0408
H 0.6815 -2.8184 3.0135
C -2.2588 1.4367 -1.7263
C -0.5471 1.4821 1.9440
O -1.3565 1.8798 2.7507
H 1.6841 2.5082 -1.9698
N 2.5532 -1.3128 1.9297
C 1.2394 -2.2907 0.1427
H 3.0346 1.8596 1.4060
H 1.0142 -4.3933 0.1716
C -1.2010 0.6634 -0.9607
H -0.4982 -1.7976 -2.4431
S -1.7843 -0.6910 0.0777
H 2.2639 -3.7979 1.2993
H -2.1009 2.5002 -1.8242
S 0.0314 -3.6466 2.1890
H 0.0477 0.5774 2.1415

**CS[C@]1(N)CC[C@H](O[C@@H]2C[C@H](C=O)N2C(N)=O)NC1, C11H20N4O3S**

Rotational constants (GHz): 0.556, 0.202, 0.190

39
CS[C@]1(N)CC[C@H](O[C@@H]2C[C@H](C=O)N2C(N)=O)NC1 C11H20N4O3S
H -1.2835 -1.4497 1.2358
C -3.4762 -3.3820 -0.5186
N 1.2544 3.7344 -1.6293
C 0.7115 -2.2273 1.0254
H -3.5218 -3.3712 0.5673
O 2.2978 1.7100 -1.6473
C -0.7725 3.7250 0.9866
H 0.4738 -3.2112 -1.5231
H -0.8308 -3.1708 -2.4871
N 0.9707 2.2617 0.1209
C 1.0597 2.3138 2.2247
H 1.6022 -0.1171 -1.3609
H -2.8804 -4.2229 -0.8631
H -0.4559 -0.6512 -2.3176
C 0.6731 3.3084 1.1184
C -0.3420 -0.7754 -1.2405
C -1.0290 -2.0728 -0.7976
N -0.5410 -3.2471 -1.5186
H 1.5226 3.8638 -2.5875
H 0.8613 -2.2563 2.1039
H 2.5838 1.1862 1.0061
C 1.5568 2.5150 -1.1034
H 1.2106 -3.0968 0.5966
N 1.0805 -0.8763 -0.9380
H 1.8304 2.6477 2.9107
C 1.3648 -0.9814 0.4577
H 1.3160 4.1845 1.0230
H 2.4505 -1.0029 0.5818
H 0.2081 1.9203 2.7754
O -1.1148 4.6002 0.2262
H 0.4576 4.2504 -1.2900
S -2.7934 -1.8440 -1.1654
H -0.8168 0.0779 -0.7416
C -0.7819 -2.2567 0.7009
H -1.2106 -3.2040 1.0249
H -4.4851 -3.4629 -0.9154
H -1.5139 3.1439 1.5606
C 1.5056 1.3239 1.1337
O 0.8577 0.1128 1.2644

**CS[C@]1(N)CC[C@H](O[C@@H]2C[C@@H](C=O)N2C(N)=O)NC1, C11H20N4O3S**

Rotational constants (GHz): 0.684, 0.172, 0.169

39
CS[C@]1(N)CC[C@H](O[C@@H]2C[C@@H](C=O)N2C(N)=O)NC1 C11H20N4O3S
O -2.8448 0.4827 1.2034
S 1.0532 -2.6865 -2.3793
C 0.7935 1.4530 2.8692
H 2.1081 -0.3238 -1.1494
C -0.5612 -0.8947 -1.2231
H 0.6396 1.8290 -2.7474
H -0.5268 2.4051 -0.6952
C 1.5931 0.0158 -2.0486
H -1.8513 0.5326 -0.5072
C 0.4642 -0.9680 -2.3611
H 0.4468 -0.5897 3.7664
C -0.8781 0.8249 4.6709
H 2.5188 -3.6354 -3.9599
H -3.5934 -1.1751 2.8562
H -1.4031 -1.5504 -1.4471
H 1.8528 2.0897 -1.4981
C -2.1608 0.0023 2.0930
H -0.0947 -1.2341 -0.2903
H 0.8042 2.3919 3.4162
H 2.3054 0.0235 -2.8725
O 0.6161 1.1600 0.4826
C -0.1128 1.4171 1.6266
N -0.1141 -0.6486 -3.6653
N -0.8232 0.2749 2.2332
C -0.0720 0.3291 3.4968
H -0.7828 2.2703 1.4825
N -2.6717 -0.8300 3.0568
N -1.0564 0.4737 -1.1327
C 1.0511 1.4270 -1.8208
H -0.7617 -1.3870 -3.9169
H 1.8053 1.1395 2.6356
H -2.0543 -1.4702 3.5248
C -0.0511 1.4247 -0.7782
H -1.5552 1.6709 4.4458
O -0.7789 0.3749 5.7836
H 3.1986 -2.1190 -3.3490
C 2.2895 -2.6077 -3.6894
H -0.6716 0.1938 -3.5620
H 1.8799 -2.0863 -4.5502